Proton affinities (computed, gas phase, 298.15 K, from a machine-learned potential, ±0.02 eV)

**CC(=O)COC(=O)C(O)O**

| ion formed | atom | proton affinity (eV) |
| --- | --- | --- |
| CC(=[OH+])COC(=O)C(O)O | O | 8.716 |
| CC(=O)COC(=O)C(O)[OH2+] | O | 8.697 |
| CC(=O)COC(=[OH+])C(O)O | O | 8.663 |
| CC(=O)C[OH+]C(=O)C(O)O | O | 8.022 |

**CSc1ccc(C(F)(F)F)[nH]1**

| ion formed | atom | proton affinity (eV) |
| --- | --- | --- |
| C[SH+]c1ccc(C(F)(F)F)[nH]1 | S | 8.350 |

**Nc1ccncc1O**

| ion formed | atom | proton affinity (eV) |
| --- | --- | --- |
| Nc1cc[nH+]cc1O | N | 10.162 |
| [NH3+]c1ccncc1O | N | 8.855 |

**c1ccc2c(Nc3ccnc4c3CCC4)ccnc2c1**

| ion formed | atom | proton affinity (eV) |
| --- | --- | --- |
| c1ccc2c(Nc3cc[nH+]c4c3CCC4)ccnc2c1 | N | 10.357 |
| c1ccc2c(Nc3ccnc4c3CCC4)cc[nH+]c2c1 | N | 10.334 |
| c1ccc2c([NH2+]c3ccnc4c3CCC4)ccnc2c1 | N | 8.955 |

**O=Cc1cccc(C(=O)NCO)c1**

| ion formed | atom | proton affinity (eV) |
| --- | --- | --- |
| O=Cc1cccc(C(=[OH+])NCO)c1 | O | 9.144 |
| O=C(NCO)c1cccc(C=[OH+])c1 | O | 8.530 |

**CC(C)CC=Cc1cccc(S)c1**

| ion formed | atom | proton affinity (eV) |
| --- | --- | --- |
| CC(C)CC=Cc1cccc([SH2+])c1 | S | 8.329 |

**NN1CCOC(O)C1**

| ion formed | atom | proton affinity (eV) |
| --- | --- | --- |
| N[NH+]1CCOC(O)C1 | N | 9.669 |
| [NH3+]N1CCOC(O)C1 | N | 9.181 |
| NN1CC[OH+]C(O)C1 | O | 8.626 |